Computed bond dissociation enthalpies (isolated molecules, 298.15 K, some bonds left out, ±0.6 kcal/mol):

**CCc1c(F)cnc([N+](=O)[O-])c1SC**

bond: radicals formed | bond dissociation enthalpy (kcal/mol)
- C-S: CCc1c(F)cnc([N+](=O)[O-])c1[S] + methyl radical, [CH3] | 69.6
- C-C: methyl radical, [CH3] + [CH2]c1c(F)cnc([N+](=O)[O-])c1SC | 79.0
- C-S: CCc1[c]c([N+](=O)[O-])ncc1F + C[S] | 84.9
- C-H: C[CH]c1c(F)cnc([N+](=O)[O-])c1SC + hydrogen atom, [H] | 89.6
- C-H: [CH2]Sc1c([N+](=O)[O-])ncc(F)c1CC + hydrogen atom, [H] | 96.5
- C-H: [CH2]Cc1c(F)cnc([N+](=O)[O-])c1SC + hydrogen atom, [H] | 102.5
- C-C: ethyl radical, [CH2]C + CSc1[c]c(F)cnc1[N+](=O)[O-] | 108.1
- C-H: CCc1c(F)[c]nc([N+](=O)[O-])c1SC + hydrogen atom, [H] | 110.4
- C-F: CCc1[c]cnc([N+](=O)[O-])c1SC + fluorine atom, [F] | 124.9

**CCc1c(NOC(N)=O)sc(C#N)c1OCO**

- N-O: CCc1c([NH])sc(C#N)c1OCO + NC([O])=O | 34.4
- C-O: CCc1c(NOC(N)=O)sc(C#N)c1[O] + [CH2]O | 64.5
- C-O: CCc1c(N[O])sc(C#N)c1OCO + N[C]=O | 64.7
- N-H: CCc1c([N]OC(N)=O)sc(C#N)c1OCO + hydrogen atom, [H] | 74.4
- C-C: methyl radical, [CH3] + [CH2]c1c(NOC(N)=O)sc(C#N)c1OCO | 78.4
- C-H: C[CH]c1c(NOC(N)=O)sc(C#N)c1OCO + hydrogen atom, [H] | 89.8
- C-N: CCc1[c]sc(C#N)c1OCO + [NH]OC(N)=O | 90.4
- C-H: CCc1c(NOC(N)=O)sc(C#N)c1O[CH]O + hydrogen atom, [H] | 98.7
- C-O: [CH2]Oc1c(C#N)sc(NOC(N)=O)c1CC + hydroxyl radical, [OH] | 100.7
- C-H: [CH2]Cc1c(NOC(N)=O)sc(C#N)c1OCO + hydrogen atom, [H] | 102.5
- C-O: CCc1[c]c(C#N)sc1NOC(N)=O + [O]CO | 103.5
- O-H: CCc1c(NOC(N)=O)sc(C#N)c1OC[O] + hydrogen atom, [H] | 107.6
- C-C: ethyl radical, [CH2]C + N#Cc1sc(NOC(N)=O)[c]c1OCO | 110.1
- N-H: CCc1c(NOC([NH])=O)sc(C#N)c1OCO + hydrogen atom, [H] | 114.9
- C-C: CCc1c(OCO)[c]sc1NOC(N)=O + [C]#N | 134.6